## Bond dissociation enthalpies (computed, isolated molecules, 298.15 K, machine-learned potential, ±0.4 kcal/mol)

### N#CCC(=O)CC(F)(F)F

bond  radicals formed              bond dissociation enthalpy (kcal/mol)
C-C   [C]#N + [CH2]C(=O)CC(F)(F)F  110.9
C-C   [CH2]C#N + O=[C]CC(F)(F)F    74.3
C-C   N#CC[C]=O + [CH2]C(F)(F)F    84.7
C-C   [CH2]C(=O)CC#N + F[C](F)F    90.1
C-F   N#CCC(=O)C[C](F)F + [F]      126.1
C-H   N#C[CH]C(=O)CC(F)(F)F + [H]  89.5
C-H   N#CCC(=O)[CH]C(F)(F)F + [H]  99.0

### N#CCC(=O)CC=O

bond  radicals formed          bond dissociation enthalpy (kcal/mol)
C-C   [C]#N + [CH2]C(=O)CC=O   112.9
C-C   [CH2]C#N + O=[C]CC=O     76.0
C-C   N#CC[C]=O + [CH2]C=O     78.3
C-C   [CH2]C(=O)CC#N + [CH]=O  76.1
C-H   N#C[CH]C(=O)CC=O + [H]   90.3
C-H   N#CCC(=O)[CH]C=O + [H]   91.6
C-H   N#CCC(=O)C[C]=O + [H]    90.1

### N#CCC(=O)CCl

bond  radicals formed        bond dissociation enthalpy (kcal/mol)
C-C   [C]#N + [CH2]C(=O)CCl  111.0
C-C   [CH2]C#N + O=[C]CCl    73.9
C-C   N#CC[C]=O + [CH2]Cl    81.3
C-Cl  [CH2]C(=O)CC#N + [Cl]  74.4
C-H   N#C[CH]C(=O)CCl + [H]  90.1
C-H   N#CCC(=O)[CH]Cl + [H]  89.8

### N#CCC(=O)CO

bond  radicals formed        bond dissociation enthalpy (kcal/mol)
C-C   [C]#N + [CH2]C(=O)CO   111.2
C-C   [CH2]C#N + O=[C]CO     76.3
C-C   N#CC[C]=O + [CH2]O     83.8
C-O   [CH2]C(=O)CC#N + [OH]  88.3
C-H   N#C[CH]C(=O)CO + [H]   89.4
C-H   N#CCC(=O)[CH]O + [H]   79.1
O-H   N#CCC(=O)C[O] + [H]    108.2